# Computed geometry and vibrations (isolated molecules, Å, at the energy minimum)

## N#CCS, C2H3NS

Vibrational wavenumbers, cm⁻¹: 169, 216, 358, 487, 715, 802, 946, 1023, 1228, 1285, 1467, 2297, 2712, 3088, 3142
Zero-point energy: 1.236 eV
Entropy at 298.15 K (vibrations below 60 cm^-1 counted as 60): 295.9 J/(mol K)
Rotational constants (GHz): 23.167, 3.120, 2.837

7
N#CCS
C -0.158 0.706 -0.933
N -0.208 1.684 -1.547
H 0.296 -1.324 -0.743
C -0.110 -0.516 -0.138
H -1.116 -0.793 0.166
H 0.312 0.621 1.889
S 0.982 -0.378 1.306

## O[C@H]1CC[C@@H]1Br, C4H7BrO

Vibrational wavenumbers, cm⁻¹: 134, 178, 268, 282, 346, 435, 568, 712, 802, 897, 938, 955, 1010, 1072, 1107, 1153, 1206, 1222, 1247, 1253, 1259, 1287, 1333, 1438, 1489, 1510, 3044, 3085, 3088, 3128, 3148, 3160, 3838
Zero-point energy: 2.888 eV
Entropy at 298.15 K (vibrations below 60 cm^-1 counted as 60): 341.2 J/(mol K)
Rotational constants (GHz): 4.422, 1.351, 1.088

13
O[C@H]1CC[C@@H]1Br
O -0.814 -1.504 1.186
H 0.038 1.180 -1.930
C 0.415 0.781 -0.994
H -0.945 -1.318 2.118
H 0.923 -0.375 1.286
H 1.406 -1.265 -0.988
H 1.368 1.245 -0.752
C 0.465 -0.756 -0.807
Br -0.453 2.292 1.447
C -0.535 0.808 0.209
C 0.047 -0.538 0.653
H -1.576 0.700 -0.080
H -0.338 -1.251 -1.349

## C=C(/C=N/O)[C@H]1Cc2ccccc2[C@@](F)(OC(F)(F)F)CS1, C14H13F4NO2S

Vibrational wavenumbers, cm⁻¹: 21, 43, 53, 62, 71, 92, 114, 136, 153, 162, 174, 218, 236, 256, 287, 293, 305, 330, 341, 373, 379, 409, 432, 452, 474, 482, 496, 539, 559, 574, 592, 606, 639, 639, 664, 690, 714, 735, 739, 770, 790, 813, 838, 848, 892, 924, 934, 936, 965, 970, 977, 998, 1002, 1006, 1034, 1046, 1048, 1074, 1118, 1143, 1178, 1186, 1218, 1224, 1234, 1252, 1266, 1278, 1282, 1288, 1296, 1327, 1328, 1336, 1342, 1366, 1420, 1457, 1463, 1490, 1514, 1530, 1632, 1648, 1655, 1682, 3061, 3071, 3086, 3119, 3124, 3146, 3154, 3173, 3191, 3206, 3228, 3250, 3842
Zero-point energy: 6.956 eV
Entropy at 298.15 K (vibrations below 60 cm^-1 counted as 60): 602.5 J/(mol K)
Rotational constants (GHz): 0.394, 0.179, 0.166

35
C=C(/C=N/O)[C@H]1Cc2ccccc2[C@@](F)(OC(F)(F)F)CS1
C -3.211 -1.705 -0.884
O -4.538 1.680 1.923
S -0.744 -0.325 -2.197
F 3.970 -1.611 0.497
C 3.003 2.296 -0.302
O 1.827 -2.148 0.124
H -0.240 -2.253 -0.863
H 3.678 0.521 -1.296
C -1.561 0.198 -0.660
C 1.635 -1.188 -0.916
C -0.602 0.117 0.545
F 2.625 -1.410 -1.842
H 0.015 2.611 1.253
H -1.103 0.574 1.396
C 2.818 -1.996 1.032
H -4.243 2.548 2.207
H -1.791 1.252 -0.826
H 2.062 3.908 0.759
C -2.853 -0.527 -0.355
H -2.604 -2.196 -1.629
C 1.974 2.886 0.419
H -4.685 -0.405 0.865
H -4.139 -2.177 -0.592
H 3.900 2.853 -0.530
F 2.996 -3.171 1.614
C 0.826 2.156 0.699
H -0.429 -0.928 0.802
C 0.311 -1.633 -1.564
C 1.732 0.248 -0.447
C -3.767 0.109 0.592
C 0.687 0.837 0.275
F 2.502 -1.117 1.982
N -3.510 1.266 1.072
C 2.880 0.981 -0.734
H 0.580 -2.253 -2.417

## C=C(/C=N\O)[C@H]1Cc2ccccc2[C@@](F)(OC(F)(F)F)CS1, C14H13F4NO2S

Vibrational wavenumbers, cm⁻¹: 28, 34, 40, 52, 69, 80, 104, 125, 134, 162, 202, 220, 239, 259, 278, 294, 300, 337, 344, 354, 389, 430, 442, 446, 458, 473, 519, 533, 557, 581, 599, 630, 649, 652, 685, 711, 733, 750, 761, 776, 792, 831, 843, 849, 881, 898, 912, 933, 944, 951, 971, 978, 1001, 1006, 1035, 1055, 1060, 1086, 1135, 1165, 1182, 1196, 1201, 1222, 1233, 1238, 1258, 1284, 1292, 1304, 1325, 1336, 1337, 1343, 1355, 1371, 1388, 1447, 1453, 1483, 1488, 1529, 1628, 1652, 1653, 1693, 3061, 3062, 3105, 3115, 3123, 3149, 3173, 3179, 3193, 3206, 3232, 3242, 3837
Zero-point energy: 6.963 eV
Entropy at 298.15 K (vibrations below 60 cm^-1 counted as 60): 603.6 J/(mol K)
Rotational constants (GHz): 0.395, 0.211, 0.172

35
C=C(/C=N\O)[C@H]1Cc2ccccc2[C@@](F)(OC(F)(F)F)CS1
C 3.950 -0.772 -0.276
H 3.340 1.861 -1.533
H 1.775 0.397 0.682
H -0.885 -0.601 3.343
H -3.010 2.192 0.950
H 4.861 -1.316 -0.057
H 0.965 -0.581 -1.634
H 3.528 -3.342 -0.251
N 4.178 0.364 -0.820
C 0.425 -0.589 -0.689
C -0.309 1.555 -1.696
H -0.937 3.403 -2.586
C 2.648 -2.775 0.021
C -3.101 -1.550 0.214
F -2.681 0.463 2.263
F -3.574 -2.772 0.391
H -2.688 3.814 -0.870
F -4.098 -0.684 0.348
C -2.248 2.017 0.208
H 1.749 -3.326 0.261
O -2.106 -1.374 1.114
C -1.690 -0.069 1.465
O 3.000 1.039 -1.172
C -0.474 0.621 -0.673
C -1.090 2.702 -1.778
S 0.811 -1.370 1.966
H 0.449 1.367 -2.444
H -0.091 0.777 2.575
C 1.464 -0.618 0.446
C -2.066 2.932 -0.821
F -2.667 -1.463 -1.044
C -1.464 0.867 0.292
C -0.492 -0.220 2.400
C 2.678 -1.436 0.056
H -0.151 -1.514 -0.650

## C[C@](CCl)(CC#N)[C@H]1CSc2c(ccnc2NO)[C@H]1C(=O)CCl, C15H17Cl2N3O2S

Vibrational wavenumbers, cm⁻¹: 13, 31, 37, 42, 56, 76, 92, 97, 128, 139, 154, 157, 174, 187, 189, 232, 236, 265, 275, 287, 295, 314, 323, 353, 355, 368, 404, 421, 433, 443, 451, 499, 512, 530, 547, 572, 616, 662, 667, 728, 754, 766, 783, 787, 805, 813, 815, 850, 859, 887, 893, 910, 944, 955, 963, 964, 986, 1013, 1030, 1052, 1079, 1102, 1124, 1134, 1152, 1161, 1193, 1201, 1217, 1235, 1254, 1280, 1296, 1297, 1304, 1316, 1334, 1340, 1354, 1370, 1379, 1395, 1404, 1425, 1448, 1457, 1469, 1472, 1497, 1498, 1506, 1516, 1559, 1599, 1633, 1796, 2297, 3036, 3047, 3058, 3063, 3070, 3089, 3096, 3116, 3116, 3120, 3136, 3153, 3157, 3180, 3200, 3513, 3566
Zero-point energy: 8.369 eV
Entropy at 298.15 K (vibrations below 60 cm^-1 counted as 60): 665.3 J/(mol K)
Rotational constants (GHz): 0.255, 0.154, 0.112

40
C[C@](CCl)(CC#N)[C@H]1CSc2c(ccnc2NO)[C@H]1C(=O)CCl
H 1.244 -1.561 2.564
N 3.667 2.803 1.236
S 1.477 2.265 -0.574
H -1.481 0.873 -3.358
C -1.230 0.117 1.339
H -0.031 -1.471 0.557
H -2.860 -0.764 -0.341
H -2.144 -1.806 1.613
Cl 0.369 -0.386 -4.059
H -1.931 -0.757 -3.855
H -0.904 2.019 -0.649
H -3.401 -0.663 -2.002
H 3.219 -0.708 3.789
N 3.427 0.983 2.628
C 2.807 -0.164 2.951
H 3.068 3.594 1.029
O 4.609 3.215 2.199
C -2.032 -2.882 -2.580
H -1.090 -1.294 2.930
H -0.045 -2.416 -2.169
H 0.832 -0.353 -1.431
N -2.839 -3.410 -3.218
C 2.968 1.663 1.593
H 4.569 2.490 2.851
C -1.247 -0.639 -1.812
O -1.594 1.264 1.350
C -2.650 -0.297 -1.302
C -0.072 1.543 -1.158
C -1.220 -0.177 -3.273
C -1.847 -0.953 2.223
C -1.035 -2.170 -1.782
Cl -3.247 -0.386 3.121
H -2.781 0.777 -1.187
H -0.080 1.816 -2.210
C 1.201 0.105 1.182
C -0.100 0.024 -0.999
C -0.053 -0.382 0.488
C 1.852 1.267 0.810
C 1.706 -0.628 2.271
H -1.102 -2.551 -0.765